# Calculated conformers (isolated molecules, atoms numbered as in the SMILES, hydrogens last, ±0.1 kcal/mol)

## NC[P@@H]Cc1ccco1

conformer: shape | energy above the lowest (kcal/mol)
1: H10-N1-C2-P3 179°; N1-C2-P3-C4 -48°; C2-P3-C4-C5 -72°; P3-C4-C5-C6 97° | 0.00
2: H10-N1-C2-P3 -54°; N1-C2-P3-C4 -169°; C2-P3-C4-C5 50°; P3-C4-C5-C6 -110° | 0.72
3: H10-N1-C2-P3 -54°; N1-C2-P3-C4 -174°; C2-P3-C4-C5 44°; P3-C4-C5-C6 90° | 1.07
4: H10-N1-C2-P3 -58°; N1-C2-P3-C4 -172°; C2-P3-C4-C5 -77°; P3-C4-C5-C6 99° | 1.61
5: H10-N1-C2-P3 178°; N1-C2-P3-C4 -174°; C2-P3-C4-C5 -70°; P3-C4-C5-C6 -82° | 2.11

## NC[P@@H]O

1: H5-N1-C2-P3 -79°; N1-C2-P3-O4 -42°; C2-P3-O4-H10 30°; hydrogen bond O4-H···N1 2.12 Å | 0.00
2: H5-N1-C2-P3 -61°; N1-C2-P3-O4 -45°; C2-P3-O4-H10 -138° | 2.41
3: H5-N1-C2-P3 58°; N1-C2-P3-O4 73°; C2-P3-O4-H10 -141° | 2.93
4: H5-N1-C2-P3 61°; N1-C2-P3-O4 -164°; C2-P3-O4-H10 -134° | 3.68
5: H5-N1-C2-P3 60°; N1-C2-P3-O4 72°; C2-P3-O4-H10 53° | 4.01

## NC[P@@H]S

1: H5-N1-C2-P3 -59°; N1-C2-P3-S4 -45°; C2-P3-S4-H10 -115° | 0.00
2: H5-N1-C2-P3 56°; N1-C2-P3-S4 72°; C2-P3-S4-H10 -123° | 0.32
3: H5-N1-C2-P3 170°; N1-C2-P3-S4 -51°; C2-P3-S4-H10 36° | 0.59
4: H5-N1-C2-P3 172°; N1-C2-P3-S4 71°; C2-P3-S4-H10 -117° | 1.08
5: H5-N1-C2-P3 -58°; N1-C2-P3-S4 70°; C2-P3-S4-H10 53° | 1.25

## NC[P@@H]c1ccc(F)cc1

1: H11-N1-C2-P3 57°; N1-C2-P3-C4 -49°; C2-P3-C4-C5 89° | 0.00
2: H11-N1-C2-P3 61°; N1-C2-P3-C4 -170°; C2-P3-C4-C5 72° | 1.08
3: H11-N1-C2-P3 -71°; N1-C2-P3-C4 67°; C2-P3-C4-C5 77° | 1.30
4: H11-N1-C2-P3 64°; N1-C2-P3-C4 85°; C2-P3-C4-C5 118° | 1.43
5: H11-N1-C2-P3 -168°; N1-C2-P3-C4 -163°; C2-P3-C4-C5 -109° | 2.22

## NC[P@@H]c1ccc(N)cc1

1: H11-N1-C2-P3 -61°; N1-C2-P3-C4 -48°; C2-P3-C4-C5 -93°; C6-C7-N8-H18 -156° | 0.00
2: H11-N1-C2-P3 177°; N1-C2-P3-C4 -52°; C2-P3-C4-C5 -95°; C6-C7-N8-H18 -157° | 0.19
3: H11-N1-C2-P3 61°; N1-C2-P3-C4 -170°; C2-P3-C4-C5 -110°; C6-C7-N8-H18 -156° | 1.15
4: H11-N1-C2-P3 -68°; N1-C2-P3-C4 67°; C2-P3-C4-C5 -104°; C6-C7-N8-H18 26° | 1.48
5: H11-N1-C2-P3 -178°; N1-C2-P3-C4 86°; C2-P3-C4-C5 -66°; C6-C7-N8-H18 -156° | 2.13

## NC[P@@H]c1ccccc1

1: H10-N1-C2-P3 57°; N1-C2-P3-C4 -49°; C2-P3-C4-C5 92° | 0.00
2: H10-N1-C2-P3 -56°; N1-C2-P3-C4 -170°; C2-P3-C4-C5 -100° | 1.24
3: H10-N1-C2-P3 -70°; N1-C2-P3-C4 68°; C2-P3-C4-C5 -100° | 1.48
4: H10-N1-C2-P3 -178°; N1-C2-P3-C4 86°; C2-P3-C4-C5 120° | 1.67
5: H10-N1-C2-P3 -170°; N1-C2-P3-C4 -166°; C2-P3-C4-C5 -105° | 2.44